Calculated positions (Å), a relaxed molecule. Atoms in no particular order

23
C7H12F2OS
H 1.76 1.00 0.67
H -0.77 1.13 3.52
C 0.48 -1.75 -2.37
H 0.33 1.96 0.28
H -0.19 -2.23 0.47
H -0.48 2.40 2.28
C 0.84 0.48 -1.22
C -0.08 -0.08 0.96
C -1.20 1.69 2.69
F 1.45 -1.52 -3.30
H 0.38 -0.41 1.90
S -1.72 0.55 1.41
H 1.77 -1.42 -0.74
H -1.25 -1.20 -0.48
O -2.18 1.38 0.26
H -0.05 0.81 -1.76
H -2.09 2.22 3.02
C 0.77 0.97 0.22
C -0.26 -1.26 -0.01
H -0.48 -1.44 -2.80
C 0.80 -1.04 -1.09
F 0.43 -3.09 -2.17
H 1.72 0.84 -1.75

Bonds of each atom but hydrogen, with their lengths:
C3: F10 1.36, H20 1.10, C21 1.50, F22 1.36
C7: H16 1.09, C18 1.52, C21 1.53, H23 1.09
C8: H11 1.10, S12 1.81, C18 1.54, C19 1.54
C9: H2 1.09, H6 1.09, S12 1.79, H17 1.09
F10: C3 1.36
S12: C8 1.81, C9 1.79, O15 1.49
O15: S12 1.49
C18: H1 1.09, H4 1.09, C7 1.52, C8 1.54
C19: H5 1.08, C8 1.54, H14 1.10, C21 1.53
C21: C3 1.50, C7 1.53, H13 1.10, C19 1.53
F22: C3 1.36

Double bond: S12=O15

SMILES: C[S@@](=O)[C@@H]1CC[C@H](C(F)F)C1

Atoms in the order of the SMILES: C9, S12, O15, C8, C18, C7, C21, C3, F10, F22, C19